**Conformers (calculated, isolated molecules, atoms numbered as in the SMILES, hydrogens last, ±0.004 eV)**

**CC[C@@H]1C[C@](Cl)(NNC(=O)N[C@H]2CCc3ccccc3C2)C1**

conformer	shape	relative energy (eV)
1	C1-C2-C3-C4 51°; C4-C5-N7-N8 64°; C5-N7-N8-C9 -97°; N7-N8-C9-O10 160°; N8-C9-N11-C12 -175°	0.000
2	C1-C2-C3-C4 -67°; C4-C5-N7-N8 -46°; C5-N7-N8-C9 -131°; N7-N8-C9-O10 -165°; N8-C9-N11-C12 -179°	0.066
3	C1-C2-C3-C4 -68°; C4-C5-N7-N8 -171°; C5-N7-N8-C9 145°; N7-N8-C9-O10 -9°; N8-C9-N11-C12 166°	0.073
4	C1-C2-C3-C4 171°; C4-C5-N7-N8 -165°; C5-N7-N8-C9 80°; N7-N8-C9-O10 15°; N8-C9-N11-C12 -165°	0.074
5	C1-C2-C3-C4 53°; C4-C5-N7-N8 -174°; C5-N7-N8-C9 -112°; N7-N8-C9-O10 4°; N8-C9-N11-C12 -174°; hydrogen bond N7-H···O10 2.11 Å	0.077

**COc1ccc(-c2ccc([C@H]3CO3)s2)cc1**

conformer	shape	relative energy (eV)
1	C1-O2-C3-C4 180°; C5-C6-C7-C8 -26°; C9-C10-C11-C12 136°	0.000
2	C1-O2-C3-C4 -180°; C5-C6-C7-C8 149°; C9-C10-C11-C12 138°	0.004
3	C1-O2-C3-C4 -180°; C5-C6-C7-C8 -150°; C9-C10-C11-C12 -56°	0.027

**CC/C=C\OCc1ccco1**

conformer	shape	relative energy (eV)
1	C1-C2-C3-C4 113°; C3-C4-O5-C6 -177°; C4-O5-C6-C7 -67°; O5-C6-C7-C8 113°	0.000
2	C1-C2-C3-C4 -120°; C3-C4-O5-C6 161°; C4-O5-C6-C7 -76°; O5-C6-C7-C8 -4°	0.010
3	C1-C2-C3-C4 -116°; C3-C4-O5-C6 -164°; C4-O5-C6-C7 76°; O5-C6-C7-C8 3°	0.013
4	C1-C2-C3-C4 -113°; C3-C4-O5-C6 -174°; C4-O5-C6-C7 75°; O5-C6-C7-C8 8°	0.013
5	C1-C2-C3-C4 -117°; C3-C4-O5-C6 -168°; C4-O5-C6-C7 -178°; O5-C6-C7-C8 1°	0.045

**C=C(C)[C@H]1O[C@H]1OC(C)=O**

conformer	shape	relative energy (eV)
1	C1-C2-C4-O5 -3°; O5-C6-O7-C8 144°; C6-O7-C8-C9 -175°	0.000
2	C1-C2-C4-O5 153°; O5-C6-O7-C8 -97°; C6-O7-C8-C9 179°	0.037
3	C1-C2-C4-O5 8°; O5-C6-O7-C8 -92°; C6-O7-C8-C9 177°	0.039
4	C1-C2-C4-O5 170°; O5-C6-O7-C8 166°; C6-O7-C8-C9 -180°	0.062
5	C1-C2-C4-O5 11°; O5-C6-O7-C8 -73°; C6-O7-C8-C9 2°	0.236

**COC(=O)c1ccncc1OC(F)(F)F**

conformer	shape	relative energy (eV)
1	C1-O2-C3-O4 1°; O2-C3-C5-C6 -160°; C9-C10-O11-C12 -91°; C10-O11-C12-F13 -53°	0.000
2	C1-O2-C3-O4 0°; O2-C3-C5-C6 3°; C9-C10-O11-C12 -87°; C10-O11-C12-F13 -49°	0.038
3	C1-O2-C3-O4 -1°; O2-C3-C5-C6 149°; C9-C10-O11-C12 -6°; C10-O11-C12-F13 -58°	0.066
4	C1-O2-C3-O4 0°; O2-C3-C5-C6 -34°; C9-C10-O11-C12 -9°; C10-O11-C12-F13 66°	0.084

**CN(C)CNC(=O)NCCN**

conformer	shape	relative energy (eV)
1	C1-N2-C4-N5 67°; N2-C4-N5-C6 75°; C4-N5-C6-O7 158°; N5-C6-N8-C9 -171°; C6-N8-C9-C10 -169°; hydrogen bond N8-H···N2 2.16 Å	0.000
2	C1-N2-C4-N5 65°; N2-C4-N5-C6 75°; C4-N5-C6-O7 156°; N5-C6-N8-C9 -172°; C6-N8-C9-C10 94°; hydrogen bond N8-H···N2 2.12 Å	0.001
3	C1-N2-C4-N5 -172°; N2-C4-N5-C6 75°; C4-N5-C6-O7 155°; N5-C6-N8-C9 -173°; C6-N8-C9-C10 -104°; hydrogen bond N8-H···N2 2.10 Å	0.009
4	C1-N2-C4-N5 66°; N2-C4-N5-C6 74°; C4-N5-C6-O7 157°; N5-C6-N8-C9 -171°; C6-N8-C9-C10 -164°; hydrogen bond N8-H···N2 2.11 Å	0.070
5	C1-N2-C4-N5 169°; N2-C4-N5-C6 101°; C4-N5-C6-O7 11°; N5-C6-N8-C9 172°; C6-N8-C9-C10 169°	0.072